## Acidities, calculated (isolated molecules, 298.15 K, from a machine-learned potential, ±0.5 kcal/mol)

### CCC=CN(C)CCC#N

ion formed	atom	deprotonation enthalpy (kcal/mol)
CCC=CN(C)C[CH-]C#N	C	366.3

### CCOc1c[nH]cc1C

ion formed	atom	deprotonation enthalpy (kcal/mol)
CCOc1c[n-]cc1C	N	359.4

### COC1CCC(CN)C1

ion formed	atom	deprotonation enthalpy (kcal/mol)
COC1CCC(C[NH-])C1	N	392.8

### NC=CCC(F)F

ion formed	atom	deprotonation enthalpy (kcal/mol)
[NH-]C=CCC(F)F	N	365.1

### OCc1cccc(CC2CCC2)c1

ion formed	atom	deprotonation enthalpy (kcal/mol)
[O-]Cc1cccc(CC2CCC2)c1	O	368.9

### CP(C)c1csnc1NC(=O)NC1CCNC2CCCCC2C1

ion formed	atom	deprotonation enthalpy (kcal/mol)
CP(C)c1csnc1[N-]C(=O)NC1CCNC2CCCCC2C1	N	343.0
CP(C)c1csnc1NC(=O)[N-]C1CCNC2CCCCC2C1	N	355.2
CP(C)c1csnc1NC(=O)NC1CC[N-]C2CCCCC2C1	N	382.9

### Cc1cc(C(=O)O)cc(N(C)C)c1

ion formed	atom	deprotonation enthalpy (kcal/mol)
Cc1cc(C(=O)[O-])cc(N(C)C)c1	O	342.4

### CC(=O)Oc1ccc(C(C)=O)o1

ion formed	atom	deprotonation enthalpy (kcal/mol)
[CH2-]C(=O)Oc1ccc(C(C)=O)o1	C	349.9
[CH2-]C(=O)c1ccc(OC(C)=O)o1	C	359.1

### C#CC1CCCC(OC(C)=O)C1

ion formed	atom	deprotonation enthalpy (kcal/mol)
C#CC1CCCC(OC([CH2-])=O)C1	C	369.3
[C-]#CC1CCCC(OC(C)=O)C1	C	375.9